## Acidities, computed (gas phase, 298.15 K, from a machine-learned potential, ±0.6 kcal/mol)

### CCc1cccc(CCCN)c1

ion formed	atom	deprotonation enthalpy (kcal/mol)
CCc1cccc(CCC[NH-])c1	N	389.8

### CCc1cccc(CCOC(C)=O)c1

ion formed	atom	deprotonation enthalpy (kcal/mol)
[CH2-]C(=O)OCCc1cccc(CC)c1	C	367.5